## Proton affinities of NC(=O)C=CP (calculated, isolated molecules, 298.15 K, machine-learned potential, ±0.4 kcal/mol)

ion formed	atom	proton affinity (kcal/mol)
NC(=O)C=C[PH3+]	P	216.2
NC(=[OH+])C=CP	O	211.3